Conformers of COc1ccc(BCC#N)cc1, calculated (gas phase, atoms numbered as in the SMILES, hydrogens last, machine-learned potential, ±0.1 kcal/mol)

| conformer | shape | ΔE (kcal/mol) |
| --- | --- | --- |
| 1 | C1-O2-C3-C4 180°; C5-C6-B7-C8 -179°; C6-B7-C8-C9 0° | 0.00 |
| 2 | C1-O2-C3-C4 1°; C5-C6-B7-C8 -178°; C6-B7-C8-C9 -1° | 0.18 |
| 3 | C1-O2-C3-C4 0°; C5-C6-B7-C8 180°; C6-B7-C8-C9 179° | 0.89 |
| 4 | C1-O2-C3-C4 180°; C5-C6-B7-C8 -180°; C6-B7-C8-C9 180° | 1.09 |